## Effects of one substituent, calculated (isolated molecules, 298.15 K, ±0.02 eV)

### Bond dissociation enthalpy

substituent: molecule | product | bond dissociation enthalpy (eV)
trifluoromethyl: CS(=O)(=O)C(N)CC(F)(F)F | CS(=O)(=O)[CH]CC(F)(F)F + [NH2] | 3.846
methoxymethyl: COCCC(N)S(C)(=O)=O | COCC[CH]S(C)(=O)=O + [NH2] | 3.851
4-(trifluoromethyl)phenyl: CS(=O)(=O)C(N)Cc1ccc(C(F)(F)F)cc1 | CS(=O)(=O)[CH]Cc1ccc(C(F)(F)F)cc1 + [NH2] | 3.853
H: CC(N)S(C)(=O)=O | C[CH]S(C)(=O)=O + [NH2] | 3.856
formyl: CS(=O)(=O)C(N)CC=O | CS(=O)(=O)[CH]CC=O + [NH2] | 3.870

### Hydration of the carbonyl group with O

nitro: C#CC(=O)C[N+](=O)[O-] | C#CC(O)(O)C[N+](=O)[O-] | -0.393
methoxymethyl: C#CC(=O)CCOC | C#CC(O)(O)CCOC | -0.296
isopropenyl: C#CC(=O)CC(=C)C | C#CC(O)(O)CC(=C)C | -0.237
cyclopropyl: C#CC(=O)CC1CC1 | C#CC(O)(O)CC1CC1 | -0.213
H: C#CC(C)=O (acetylacetylene) | C#CC(C)(O)O | -0.158

### Hydrolysis of the C(=O)-N bond with O

substituent: molecule | product | reaction enthalpy (eV)
methylthio: COC(NC(=O)c1ccccc1)SC | COC(N)SC + O=C(O)c1ccccc1 | 0.100
H: COCNC(=O)c1ccccc1 | COCN + O=C(O)c1ccccc1 | 0.144
amino: COC(N)NC(=O)c1ccccc1 | COC(N)N + O=C(O)c1ccccc1 | 0.174
carboxy: COC(NC(=O)c1ccccc1)C(=O)O | COC(N)C(=O)O + O=C(O)c1ccccc1 | 0.177
formyl: COC(C=O)NC(=O)c1ccccc1 | COC(N)C=O + O=C(O)c1ccccc1 | 0.212